**Conformers (calculated, gas phase, atoms numbered as in the SMILES, hydrogens last, from a machine-learned potential, ±0.4 kJ/mol)**

CC#C/C=C(\OC(C)=O)C1CC1

conformer: shape | energy above the lowest (kJ/mol)
- 1: C4-C5-O6-C7 -84°; C5-O6-C7-C8 175°; C4-C5-C10-C11 24° | 0.00
- 2: C4-C5-O6-C7 83°; C5-O6-C7-C8 -177°; C4-C5-C10-C11 -24° | 0.04
- 3: C4-C5-O6-C7 114°; C5-O6-C7-C8 180°; C4-C5-C10-C11 27° | 1.35
- 4: C4-C5-O6-C7 73°; C5-O6-C7-C8 8°; C4-C5-C10-C11 -149° | 7.81
- 5: C4-C5-O6-C7 -70°; C5-O6-C7-C8 -15°; C4-C5-C10-C11 81° | 17.08

CC#C/C=C(/c1ccc(OC)cc1)C1CC1

- 1: C4-C5-C6-C7 153°; C8-C9-O10-C11 1°; C4-C5-C14-C15 57° | 0.00
- 2: C4-C5-C6-C7 -150°; C8-C9-O10-C11 -180°; C4-C5-C14-C15 -61° | 0.18
- 3: C4-C5-C6-C7 -31°; C8-C9-O10-C11 0°; C4-C5-C14-C15 132° | 0.23
- 4: C4-C5-C6-C7 89°; C8-C9-O10-C11 -179°; C4-C5-C14-C15 -36° | 13.42

C/C(=C/C(C)C)C1CC1

- 1: C2-C3-C4-C5 -121°; C1-C2-C7-C8 131° | 0.00
- 2: C2-C3-C4-C5 -120°; C1-C2-C7-C8 -143° | 9.30
- 3: C2-C3-C4-C5 105°; C1-C2-C7-C8 51° | 16.39
- 4: C2-C3-C4-C5 92°; C1-C2-C7-C8 109° | 17.44

C/C(=C\C1CCC1)C1CC1

- 1: C2-C3-C4-C5 130°; C1-C2-C8-C9 -154° | 0.00
- 2: C2-C3-C4-C5 -74°; C1-C2-C8-C9 -43° | 7.33
- 3: C2-C3-C4-C5 175°; C1-C2-C8-C9 82° | 7.47

C/C(=C\[C@@H]1CO1)C1CC1

- 1: C2-C3-C4-C5 -150°; C1-C2-C7-C8 -84° | 0.00
- 2: C2-C3-C4-C5 -151°; C1-C2-C7-C8 155° | 0.67
- 3: C2-C3-C4-C5 -74°; C1-C2-C7-C8 -85° | 7.68
- 4: C2-C3-C4-C5 117°; C1-C2-C7-C8 85° | 8.36

C/C(=C\S)C1CC1

- 1: C2-C3-S4-H12 162°; C1-C2-C5-C6 82° | 0.00
- 2: C2-C3-S4-H12 17°; C1-C2-C5-C6 82° | 3.30